Conformers (calculated, gas phase, atoms numbered as in the SMILES, hydrogens last, ±0.4 kJ/mol)

**OCC[C@@H]1C[C@H](Cl)c2oncc2[C@H]1F**

conformer: shape | ΔE (kJ/mol)
1: H15-O1-C2-C3 -82°; O1-C2-C3-C4 55°; C2-C3-C4-C5 177° | 0.00
2: H15-O1-C2-C3 179°; O1-C2-C3-C4 61°; C2-C3-C4-C5 -86° | 2.23
3: H15-O1-C2-C3 -175°; O1-C2-C3-C4 -53°; C2-C3-C4-C5 -60° | 2.52
4: H15-O1-C2-C3 -64°; O1-C2-C3-C4 -56°; C2-C3-C4-C5 -72° | 2.55
5: H15-O1-C2-C3 -175°; O1-C2-C3-C4 -56°; C2-C3-C4-C5 81° | 5.81

**[SiH3]C#CCBr**

1: differs in other angles | 0.00
2: differs in other angles | 0.03

**O=C(/C=C(/O)CO)CCl**

1: O1-C2-C3-C4 -1°; C3-C4-O5-H11 180°; C3-C4-C6-O7 -178°; C4-C6-O7-H14 116°; O1-C2-C8-Cl9 138°; hydrogen bond O5-H···O7 1.86 Å | 0.00
2: O1-C2-C3-C4 -2°; C3-C4-O5-H11 -179°; C3-C4-C6-O7 -177°; C4-C6-O7-H14 -160°; O1-C2-C8-Cl9 -143°; hydrogen bond O5-H···O7 1.85 Å | 0.06
3: O1-C2-C3-C4 1°; C3-C4-O5-H11 180°; C3-C4-C6-O7 178°; C4-C6-O7-H14 167°; O1-C2-C8-Cl9 1°; hydrogen bond O5-H···O7 1.85 Å | 3.49